# Bond lengths and angles, computed (gas phase, atoms numbered as in the SMILES, hydrogens last)

## CN(C)C[P@H]c1ccc(F)cc1

{"bond": "C1-N2", "length_angstrom": 1.452}
{"bond": "N2-C3", "length_angstrom": 1.453}
{"bond": "N2-C4", "length_angstrom": 1.455}
{"bond": "C4-P5", "length_angstrom": 1.860}
{"bond": "P5-C6", "length_angstrom": 1.823}
{"bond": "C6:C7", "length_angstrom": 1.399}
{"bond": "C7:C8", "length_angstrom": 1.389}
{"bond": "C8:C9", "length_angstrom": 1.383}
{"bond": "C9-F10", "length_angstrom": 1.343}
{"bond": "C9:C11", "length_angstrom": 1.382}
{"bond": "C11:C12", "length_angstrom": 1.391}
{"bond": "C12:C6", "length_angstrom": 1.397}
{"bond": "C1-H13", "length_angstrom": 1.089}
{"bond": "C1-H14", "length_angstrom": 1.101}
{"bond": "C1-H15", "length_angstrom": 1.088}
{"bond": "C3-H16", "length_angstrom": 1.088}
{"bond": "C3-H17", "length_angstrom": 1.101}
{"bond": "C3-H18", "length_angstrom": 1.089}
{"bond": "C4-H19", "length_angstrom": 1.103}
{"bond": "C4-H20", "length_angstrom": 1.090}
{"bond": "P5-H21", "length_angstrom": 1.413}
{"bond": "C7-H22", "length_angstrom": 1.081}
{"bond": "C8-H23", "length_angstrom": 1.080}
{"bond": "C11-H24", "length_angstrom": 1.080}
{"bond": "C12-H25", "length_angstrom": 1.082}

{"angle": "C1-N2-C3", "value_degrees": 110.2}
{"angle": "C1-N2-C4", "value_degrees": 110.8}
{"angle": "C3-N2-C4", "value_degrees": 111.1}
{"angle": "N2-C4-P5", "value_degrees": 109.8}
{"angle": "C4-P5-C6", "value_degrees": 99.6}
{"angle": "P5-C6-C7", "value_degrees": 118.7}
{"angle": "P5-C6-C12", "value_degrees": 122.7}
{"angle": "C7-C6-C12", "value_degrees": 118.6}
{"angle": "C6-C7-C8", "value_degrees": 121.0}
{"angle": "C7-C8-C9", "value_degrees": 118.5}
{"angle": "C8-C9-F10", "value_degrees": 118.9}
{"angle": "C8-C9-C11", "value_degrees": 122.3}
{"angle": "F10-C9-C11", "value_degrees": 118.8}
{"angle": "C9-C11-C12", "value_degrees": 118.4}

## CN(C)[P@H]CBr

{"bond": "C1-N2", "length_angstrom": 1.450}
{"bond": "N2-C3", "length_angstrom": 1.455}
{"bond": "N2-P4", "length_angstrom": 1.683}
{"bond": "P4-C5", "length_angstrom": 1.853}
{"bond": "C5-Br6", "length_angstrom": 1.946}
{"bond": "C1-H7", "length_angstrom": 1.097}
{"bond": "C1-H8", "length_angstrom": 1.091}
{"bond": "C1-H9", "length_angstrom": 1.089}
{"bond": "C3-H10", "length_angstrom": 1.095}
{"bond": "C3-H11", "length_angstrom": 1.087}
{"bond": "C3-H12", "length_angstrom": 1.091}
{"bond": "P4-H13", "length_angstrom": 1.419}
{"bond": "C5-H14", "length_angstrom": 1.086}
{"bond": "C5-H15", "length_angstrom": 1.088}

{"angle": "C1-N2-C3", "value_degrees": 113.4}
{"angle": "C1-N2-P4", "value_degrees": 121.5}
{"angle": "C3-N2-P4", "value_degrees": 117.7}
{"angle": "N2-P4-C5", "value_degrees": 105.0}
{"angle": "P4-C5-Br6", "value_degrees": 109.0}

## CN(C)[P@H]CCC(=O)O

{"bond": "C1-N2", "length_angstrom": 1.454}
{"bond": "N2-C3", "length_angstrom": 1.455}
{"bond": "N2-P4", "length_angstrom": 1.698}
{"bond": "P4-C5", "length_angstrom": 1.843}
{"bond": "C5-C6", "length_angstrom": 1.526}
{"bond": "C6-C7", "length_angstrom": 1.505}
{"bond": "C7=O8", "length_angstrom": 1.204}
{"bond": "C7-O9", "length_angstrom": 1.348}
{"bond": "C1-H10", "length_angstrom": 1.091}
{"bond": "C1-H11", "length_angstrom": 1.086}
{"bond": "C1-H12", "length_angstrom": 1.097}
{"bond": "C3-H13", "length_angstrom": 1.087}
{"bond": "C3-H14", "length_angstrom": 1.091}
{"bond": "C3-H15", "length_angstrom": 1.097}
{"bond": "P4-H16", "length_angstrom": 1.426}
{"bond": "C5-H17", "length_angstrom": 1.089}
{"bond": "C5-H18", "length_angstrom": 1.092}
{"bond": "C6-H19", "length_angstrom": 1.092}
{"bond": "C6-H20", "length_angstrom": 1.089}
{"bond": "O9-H21", "length_angstrom": 0.965}

{"angle": "C1-N2-C3", "value_degrees": 112.2}
{"angle": "C1-N2-P4", "value_degrees": 119.7}
{"angle": "C3-N2-P4", "value_degrees": 115.9}
{"angle": "N2-P4-C5", "value_degrees": 101.5}
{"angle": "P4-C5-C6", "value_degrees": 110.7}
{"angle": "C5-C6-C7", "value_degrees": 112.1}
{"angle": "C6-C7-O8", "value_degrees": 125.2}
{"angle": "C6-C7-O9", "value_degrees": 112.2}
{"angle": "O8-C7-O9", "value_degrees": 122.4}

## COC(=O)C[P@H]C(N)=O

{"bond": "C1-O2", "length_angstrom": 1.436}
{"bond": "O2-C3", "length_angstrom": 1.331}
{"bond": "C3=O4", "length_angstrom": 1.213}
{"bond": "C3-C5", "length_angstrom": 1.497}
{"bond": "C5-P6", "length_angstrom": 1.870}
{"bond": "P6-C7", "length_angstrom": 1.867}
{"bond": "C7-N8", "length_angstrom": 1.350}
{"bond": "C7=O9", "length_angstrom": 1.217}
{"bond": "C1-H10", "length_angstrom": 1.083}
{"bond": "C1-H11", "length_angstrom": 1.086}
{"bond": "C1-H12", "length_angstrom": 1.086}
{"bond": "C5-H13", "length_angstrom": 1.088}
{"bond": "C5-H14", "length_angstrom": 1.087}
{"bond": "P6-H15", "length_angstrom": 1.406}
{"bond": "N8-H16", "length_angstrom": 1.006}
{"bond": "N8-H17", "length_angstrom": 1.011}

{"angle": "C1-O2-C3", "value_degrees": 114.8}
{"angle": "O2-C3-O4", "value_degrees": 123.2}
{"angle": "O2-C3-C5", "value_degrees": 112.6}
{"angle": "O4-C3-C5", "value_degrees": 124.1}
{"angle": "C3-C5-P6", "value_degrees": 109.9}
{"angle": "C5-P6-C7", "value_degrees": 103.0}
{"angle": "P6-C7-N8", "value_degrees": 117.6}
{"angle": "P6-C7-O9", "value_degrees": 118.0}
{"angle": "N8-C7-O9", "value_degrees": 124.3}

## COC(=O)C[P@H]C1CCC1

{"bond": "C1-O2", "length_angstrom": 1.431}
{"bond": "O2-C3", "length_angstrom": 1.345}
{"bond": "C3=O4", "length_angstrom": 1.206}
{"bond": "C3-C5", "length_angstrom": 1.496}
{"bond": "C5-P6", "length_angstrom": 1.860}
{"bond": "P6-C7", "length_angstrom": 1.834}
{"bond": "C7-C8", "length_angstrom": 1.551}
{"bond": "C8-C9", "length_angstrom": 1.543}
{"bond": "C9-C10", "length_angstrom": 1.543}
{"bond": "C10-C7", "length_angstrom": 1.553}
{"bond": "C1-H11", "length_angstrom": 1.084}
{"bond": "C1-H12", "length_angstrom": 1.086}
{"bond": "C1-H13", "length_angstrom": 1.087}
{"bond": "C5-H14", "length_angstrom": 1.089}
{"bond": "C5-H15", "length_angstrom": 1.087}
{"bond": "P6-H16", "length_angstrom": 1.414}
{"bond": "C7-H17", "length_angstrom": 1.092}
{"bond": "C8-H18", "length_angstrom": 1.091}
{"bond": "C8-H19", "length_angstrom": 1.088}
{"bond": "C9-H20", "length_angstrom": 1.089}
{"bond": "C9-H21", "length_angstrom": 1.087}
{"bond": "C10-H22", "length_angstrom": 1.091}
{"bond": "C10-H23", "length_angstrom": 1.086}

{"angle": "C1-O2-C3", "value_degrees": 114.4}
{"angle": "O2-C3-O4", "value_degrees": 123.3}
{"angle": "O2-C3-C5", "value_degrees": 111.6}
{"angle": "O4-C3-C5", "value_degrees": 125.1}
{"angle": "C3-C5-P6", "value_degrees": 114.8}
{"angle": "C5-P6-C7", "value_degrees": 103.2}
{"angle": "P6-C7-C8", "value_degrees": 114.5}
{"angle": "P6-C7-C10", "value_degrees": 123.7}
{"angle": "C8-C7-C10", "value_degrees": 88.1}
{"angle": "C7-C8-C9", "value_degrees": 88.3}
{"angle": "C8-C9-C10", "value_degrees": 88.7}
{"angle": "C9-C10-C7", "value_degrees": 88.3}

## COC(=O)C[P@H]Cl

{"bond": "C1-O2", "length_angstrom": 1.434}
{"bond": "O2-C3", "length_angstrom": 1.338}
{"bond": "C3=O4", "length_angstrom": 1.204}
{"bond": "C3-C5", "length_angstrom": 1.502}
{"bond": "C5-P6", "length_angstrom": 1.845}
{"bond": "P6-Cl7", "length_angstrom": 2.061}
{"bond": "C1-H8", "length_angstrom": 1.087}
{"bond": "C1-H9", "length_angstrom": 1.083}
{"bond": "C1-H10", "length_angstrom": 1.086}
{"bond": "C5-H11", "length_angstrom": 1.092}
{"bond": "C5-H12", "length_angstrom": 1.087}
{"bond": "P6-H13", "length_angstrom": 1.411}

{"angle": "C1-O2-C3", "value_degrees": 114.3}
{"angle": "O2-C3-O4", "value_degrees": 124.1}
{"angle": "O2-C3-C5", "value_degrees": 111.4}
{"angle": "O4-C3-C5", "value_degrees": 124.5}
{"angle": "C3-C5-P6", "value_degrees": 113.1}
{"angle": "C5-P6-Cl7", "value_degrees": 100.0}